Electron affinities of radicals (calculated, gas phase, 298.15 K, ±0.02 eV):

radical                          anion                             electron affinity (eV)
[NH]C(=O)c1cnc([N+](=O)[O-])cn1  [NH-]C(=O)c1cnc([N+](=O)[O-])cn1  3.742